## Computed bonds broken and formed (gas phase, 298.15 K, bond dissociation enthalpies in kJ/mol, ±3 kJ/mol)

CC(C)(C)c1cc2cccc([N+](=O)[O-])c2[nH]1 + ClCl → CC(C)(Cl)c1cc2cccc([N+](=O)[O-])c2[nH]1 + CCl; broken C-C in CC(C)(C)c1cc2cccc([N+](=O)[O-])c2[nH]1 307.8, Cl-Cl in ClCl 242.0; formed C-Cl in CC(C)(Cl)c1cc2cccc([N+](=O)[O-])c2[nH]1 290.2, C-Cl in CCl 349.7; ΔH 549.8 - 639.9 = -90.1 kJ/mol